# Computed conformers of FC(F)(F)OC/N=C\CCl (gas phase, atoms numbered as in the SMILES, hydrogens last, ±0.4 kJ/mol)

conformer	shape	relative energy (kJ/mol)
1	F1-C2-O5-C6 -174°; C2-O5-C6-N7 99°; O5-C6-N7-C8 13°; N7-C8-C9-Cl10 166°	0.0
2	F1-C2-O5-C6 -64°; C2-O5-C6-N7 -90°; O5-C6-N7-C8 -174°; N7-C8-C9-Cl10 135°	6.9
3	F1-C2-O5-C6 -175°; C2-O5-C6-N7 92°; O5-C6-N7-C8 -179°; N7-C8-C9-Cl10 83°	7.3
4	F1-C2-O5-C6 61°; C2-O5-C6-N7 -178°; O5-C6-N7-C8 177°; N7-C8-C9-Cl10 -102°	8.1